Geometry and vibrations (calculated, gas phase, Å, at the energy minimum)

**C1CCN[C@H]2CCNC[C@H]2CC1, C10H20N2**

32
C10H20N2
H -0.03 2.84 -0.41
H -0.37 -0.70 -2.33
H -1.31 2.80 -2.56
H -2.07 0.74 -3.36
C 2.04 0.68 0.84
N 1.12 0.41 -0.25
H 0.05 1.68 -2.60
H -0.39 -2.87 1.92
H 2.12 1.74 1.10
C -0.93 1.88 -2.12
C -0.74 2.04 -0.62
C -0.63 -1.77 0.12
C 1.28 -1.56 1.90
H -0.83 -1.22 2.21
H -1.71 2.33 -0.20
H 1.52 -2.09 2.83
H -0.37 0.87 1.11
C -1.35 -0.47 -1.88
H -2.16 -0.26 0.07
H 2.56 -0.05 2.76
H -1.41 -2.52 -0.05
H 0.89 0.42 2.65
C -0.20 -1.85 1.59
H 1.91 -2.01 1.13
H -2.04 -1.26 -2.16
H 3.03 0.36 0.50
N -1.88 0.80 -2.37
C -0.28 0.74 0.03
H 0.21 -2.06 -0.51
C 1.68 -0.10 2.11
H 1.44 0.88 -1.09
C -1.17 -0.43 -0.37

Harmonic vibrations (cm^-1): 108, 118, 149, 193, 213, 255, 296, 320, 341, 360, 415, 438, 465, 484, 520, 572, 630, 700, 744, 791, 811, 841, 868, 889, 902, 923, 942, 972, 994, 1008, 1038, 1062, 1062, 1089, 1104, 1128, 1154, 1167, 1173, 1177, 1198, 1205, 1237, 1264, 1270, 1283, 1299, 1310, 1318, 1335, 1360, 1374, 1379, 1382, 1384, 1398, 1401, 1404, 1413, 1435, 1475, 1477, 1485, 1488, 1493, 1499, 1505, 1505, 1515, 1519, 2914, 2935, 2937, 3010, 3017, 3021, 3025, 3030, 3031, 3049, 3060, 3068, 3068, 3072, 3077, 3079, 3081, 3085, 3534, 3541
Zero-point energy: 8.162 eV
Entropy at 298.15 K (vibrations below 60 cm^-1 counted as 60): 418.5 J/(mol K)
Rotational constants (GHz): 1.633, 0.716, 0.559

**C1CCN[C@H]2CCNCCC[C@@H]2CC1, C12H24N2**

38
C12H24N2
H 0.06 0.66 -4.27
H -1.48 1.67 -3.05
H 1.88 -1.44 2.92
N -0.03 -0.75 3.25
H -1.89 -0.50 -1.74
H -2.81 -0.45 2.91
H 1.86 -1.88 0.69
C 1.15 -0.82 2.39
H 1.61 0.17 2.27
C 0.43 -0.57 -0.13
H -0.30 1.24 2.59
H 3.29 0.35 -1.53
H -2.47 1.02 -1.11
H -1.15 0.81 4.06
H 0.24 -2.31 1.17
C -0.75 1.22 -2.37
C 0.24 0.40 -3.22
H -2.65 1.11 2.12
H 2.31 0.27 -3.79
C -2.14 0.16 2.29
N 1.48 0.39 -0.50
H 0.30 -1.25 -0.97
C -0.91 0.17 0.05
C 0.91 -1.46 1.03
C -1.93 -0.54 0.95
H 2.09 0.54 0.28
H -0.22 2.05 -1.89
C -1.56 0.46 -1.31
H 0.02 -0.66 -3.14
H 2.30 -1.07 -1.80
H -2.89 -0.60 0.44
H -1.63 -1.57 1.14
C -0.87 0.43 3.08
H -0.66 1.14 0.49
H 1.89 1.73 -2.90
H 0.28 -0.79 4.21
C 2.26 0.02 -1.67
C 1.72 0.65 -2.95

Harmonic vibrations (cm^-1): 48, 74, 121, 151, 192, 194, 240, 260, 279, 287, 306, 363, 384, 407, 418, 449, 471, 484, 515, 538, 584, 707, 720, 741, 782, 787, 824, 852, 868, 878, 905, 933, 956, 970, 985, 1008, 1024, 1042, 1066, 1082, 1090, 1107, 1128, 1134, 1147, 1165, 1173, 1187, 1195, 1229, 1242, 1246, 1260, 1278, 1296, 1306, 1313, 1319, 1333, 1353, 1356, 1375, 1380, 1388, 1391, 1394, 1396, 1397, 1401, 1409, 1415, 1432, 1475, 1479, 1481, 1483, 1486, 1489, 1491, 1497, 1503, 1507, 1512, 1515, 2933, 2952, 2982, 2993, 3008, 3016, 3018, 3019, 3023, 3025, 3033, 3044, 3049, 3061, 3061, 3065, 3071, 3071, 3073, 3082, 3085, 3104, 3551, 3566
Zero-point energy: 9.728 eV
Entropy at 298.15 K (vibrations below 60 cm^-1 counted as 60): 468.3 J/(mol K)
Rotational constants (GHz): 1.177, 0.474, 0.373

**C1CCN[C@H]2CCOC[C@H]2CC1, C10H19NO**

31
C10H19NO
H 1.35 3.13 1.50
H -2.30 -3.41 -0.34
H -2.26 -1.07 0.44
H -0.60 -3.62 0.13
C -1.46 -1.74 0.76
H 0.76 1.44 2.88
C 0.73 2.39 0.98
H -1.31 0.86 -0.42
C -0.56 0.58 -1.16
C 0.77 1.12 1.84
H 1.04 -2.52 -1.10
C 0.29 -1.81 -1.47
H 2.14 1.64 -0.45
H 1.73 0.60 1.68
H 1.62 3.27 -0.76
H -1.72 -2.12 1.75
C -1.34 -2.90 -0.22
H 0.82 1.63 -2.44
H 0.63 -1.61 1.24
H -1.10 0.23 -2.04
C 0.29 -0.56 -0.59
C 1.26 2.29 -0.46
C -0.15 -0.95 0.83
H -0.29 2.78 0.99
H 0.53 -1.55 -2.50
C 0.26 1.82 -1.52
H 1.33 -0.24 -0.53
H -0.70 -0.09 2.57
N -0.36 0.22 1.67
H -0.43 2.63 -1.74
O -0.98 -2.44 -1.51

Harmonic vibrations (cm^-1): 108, 118, 142, 185, 230, 268, 297, 310, 342, 370, 419, 440, 476, 504, 516, 577, 669, 734, 747, 768, 833, 859, 878, 893, 923, 946, 951, 987, 1010, 1029, 1053, 1081, 1084, 1098, 1133, 1151, 1160, 1182, 1192, 1215, 1225, 1237, 1270, 1281, 1288, 1312, 1328, 1333, 1345, 1351, 1369, 1382, 1384, 1397, 1399, 1400, 1415, 1422, 1431, 1477, 1484, 1487, 1491, 1496, 1503, 1508, 1509, 1512, 2909, 2965, 2969, 2976, 3015, 3022, 3024, 3032, 3046, 3049, 3054, 3066, 3070, 3073, 3088, 3094, 3097, 3110, 3549
Zero-point energy: 7.819 eV
Entropy at 298.15 K (vibrations below 60 cm^-1 counted as 60): 416.8 J/(mol K)
Rotational constants (GHz): 1.638, 0.713, 0.560